Geometry of O=Cc1ccc(Oc2ccccc2)cc1, C13H10O2, computed (isolated molecules, Å, at the energy minimum):

25
O=Cc1ccc(Oc2ccccc2)cc1
O 2.6755 -4.5114 -1.9459
C 2.1649 -3.4474 -2.2182
C 1.5334 -2.5499 -1.2376
C 1.4806 -2.8953 0.1177
C 0.8832 -2.0474 1.0263
C 0.3311 -0.8393 0.5867
O -0.2379 -0.0700 1.5593
C -0.7966 1.1409 1.1845
C -2.1427 1.1916 0.8548
C -2.7152 2.4198 0.5416
C -1.9435 3.5773 0.5584
C -0.5942 3.5078 0.8898
C -0.0123 2.2846 1.2053
C 0.3755 -0.4787 -0.7559
C 0.9809 -1.3463 -1.6597
H 2.1465 -3.0835 -3.2618
H 1.9142 -3.8340 0.4324
H 0.8282 -2.2888 2.0778
H -2.7233 0.2802 0.8536
H -3.7647 2.4717 0.2898
H -2.3930 4.5300 0.3196
H 0.0065 4.4058 0.9082
H 1.0324 2.2069 1.4706
H -0.0515 0.4552 -1.0889
H 1.0221 -1.0796 -2.7085

Rotational constants (GHz): 2.034, 0.265, 0.256